# Calculated conformers (gas phase, atoms numbered as in the SMILES, hydrogens last, machine-learned potential, ±0.1 kcal/mol)

## C#C[C@@H]([C@@H](CO)[P@](Oc1nnno1)[C@@H](NC(C)=O)C(C)=O)[N+](=O)[O-]

conformer	shape	energy above the lowest (kcal/mol)
1	C2-C3-C4-C5 54°; C3-C4-C5-O6 -169°; C4-C5-O6-H30 -85°; C3-C4-P7-O8 144°; C4-P7-O8-C9 112°; hydrogen bond O6-H···N10 2.07 Å	0.00
2	C2-C3-C4-C5 45°; C3-C4-C5-O6 59°; C4-C5-O6-H30 -170°; C3-C4-P7-O8 158°; C4-P7-O8-C9 157°	1.16
3	C2-C3-C4-C5 177°; C3-C4-C5-O6 -82°; C4-C5-O6-H30 -63°; C3-C4-P7-O8 -112°; C4-P7-O8-C9 78°; hydrogen bond O6-H···O18 2.07 Å	3.77
4	C2-C3-C4-C5 -82°; C3-C4-C5-O6 -59°; C4-C5-O6-H30 -175°; C3-C4-P7-O8 166°; C4-P7-O8-C9 172°; hydrogen bond N15-H···O24 2.14 Å	7.80
5	C2-C3-C4-C5 61°; C3-C4-C5-O6 -157°; C4-C5-O6-H30 -174°; C3-C4-P7-O8 -131°; C4-P7-O8-C9 -174°	8.23

## C#C[C@@H]([C@@H](CO)[P@](Oc1nnno1)[C@H](NC(C)=O)C(C)=O)[N+](=O)[O-]

conformer	shape	energy above the lowest (kcal/mol)
1	C2-C3-C4-C5 -75°; C3-C4-C5-O6 -74°; C4-C5-O6-H30 -74°; C3-C4-P7-O8 -97°; C4-P7-O8-C9 128°; hydrogen bond O6-H···O18 2.14 Å	0.00
2	C2-C3-C4-C5 -177°; C3-C4-C5-O6 62°; C4-C5-O6-H30 180°; C3-C4-P7-O8 -155°; C4-P7-O8-C9 -165°; hydrogen bond N15-H···N10 2.20 Å	1.03
3	C2-C3-C4-C5 134°; C3-C4-C5-O6 53°; C4-C5-O6-H30 -167°; C3-C4-P7-O8 26°; C4-P7-O8-C9 82°; hydrogen bond N15-H···O6 2.20 Å	5.42
4	C2-C3-C4-C5 174°; C3-C4-C5-O6 55°; C4-C5-O6-H30 -164°; C3-C4-P7-O8 -82°; C4-P7-O8-C9 -74°	5.63
5	C2-C3-C4-C5 -56°; C3-C4-C5-O6 -58°; C4-C5-O6-H30 -77°; C3-C4-P7-O8 48°; C4-P7-O8-C9 83°	6.63

## C=C/C=C(/B(O)O)C(=O)C(F)F

conformer	shape	energy above the lowest (kcal/mol)
1	C1-C2-C3-C4 180°; C3-C4-B5-O6 -169°; C4-B5-O6-H17 -4°; C4-B5-O7-H18 -177°; C3-C4-C8-O9 34°	0.00
2	C1-C2-C3-C4 180°; C3-C4-B5-O6 -157°; C4-B5-O6-H17 -179°; C4-B5-O7-H18 8°; C3-C4-C8-O9 37°	1.39

## CC(=O)OCOC(C)=S

conformer	shape	energy above the lowest (kcal/mol)
1	C1-C2-O4-C5 179°; C2-O4-C5-O6 -81°; O4-C5-O6-C7 178°; C5-O6-C7-C8 -178°	0.00
2	C1-C2-O4-C5 -179°; C2-O4-C5-O6 81°; O4-C5-O6-C7 79°; C5-O6-C7-C8 -179°	0.25
3	C1-C2-O4-C5 175°; C2-O4-C5-O6 -167°; O4-C5-O6-C7 79°; C5-O6-C7-C8 -178°	0.97
4	C1-C2-O4-C5 179°; C2-O4-C5-O6 179°; O4-C5-O6-C7 177°; C5-O6-C7-C8 -180°	1.80
5	C1-C2-O4-C5 7°; C2-O4-C5-O6 77°; O4-C5-O6-C7 175°; C5-O6-C7-C8 -179°	6.21

## COC(=O)C(=O)N(O)c1ccncn1

conformer	shape	energy above the lowest (kcal/mol)
1	C1-O2-C3-O4 -5°; O2-C3-C5-O6 88°; C3-C5-N7-O8 -176°; C5-N7-O8-H18 0°; C5-N7-C9-C10 -178°; hydrogen bond O8-H···O6 1.88 Å	0.00
2	C1-O2-C3-O4 1°; O2-C3-C5-O6 -92°; C3-C5-N7-O8 -2°; C5-N7-O8-H18 -180°; C5-N7-C9-C10 -1°; hydrogen bond O8-H···N14 1.85 Å	1.11
3	C1-O2-C3-O4 174°; O2-C3-C5-O6 -76°; C3-C5-N7-O8 168°; C5-N7-O8-H18 2°; C5-N7-C9-C10 167°; hydrogen bond O8-H···O6 1.92 Å	4.76

## CCc1nonc1C[C@@]1(CC(=O)c2ccoc2)CCN1

conformer	shape	energy above the lowest (kcal/mol)
1	C1-C2-C3-N4 106°; N6-C7-C8-C9 55°; C7-C8-C9-C10 74°; C8-C9-C10-C11 -47°; C9-C10-C11-O12 103°; hydrogen bond N20-H···N6 2.22 Å	0.00
2	C1-C2-C3-N4 105°; N6-C7-C8-C9 79°; C7-C8-C9-C10 62°; C8-C9-C10-C11 67°; C9-C10-C11-O12 0°	0.03
3	C1-C2-C3-N4 -97°; N6-C7-C8-C9 -80°; C7-C8-C9-C10 -172°; C8-C9-C10-C11 71°; C9-C10-C11-O12 -3°	0.58
4	C1-C2-C3-N4 -56°; N6-C7-C8-C9 97°; C7-C8-C9-C10 175°; C8-C9-C10-C11 -68°; C9-C10-C11-O12 -10°	0.71
5	C1-C2-C3-N4 108°; N6-C7-C8-C9 45°; C7-C8-C9-C10 42°; C8-C9-C10-C11 46°; C9-C10-C11-O12 46°	0.84